## Calculated geometry (isolated molecules, Å, at the energy minimum)

21
C6H13NS
C -0.4909 -1.1732 1.4088
H 0.4446 -1.1361 1.9901
H 0.8533 -1.1984 -1.6252
H -1.5201 2.9552 1.1594
C 0.6103 -0.7247 -0.6714
H 1.3770 1.8025 0.0239
H -0.9859 0.5596 -1.4725
N -0.2683 -1.6362 0.0505
C -0.0451 0.5937 -0.9316
C -0.2131 3.0729 -0.8143
H 1.2788 -2.9971 0.5824
C 0.4527 1.7679 -0.5431
H -0.9222 -0.1747 1.3959
H -1.0770 2.9470 -1.4629
H 0.4701 3.7740 -1.2937
H 1.5603 -0.5676 -0.1324
H 0.4408 -3.3273 -0.9490
S -0.7148 3.9264 0.7151
H -0.3709 -3.6493 0.5873
C 0.3039 -2.9695 0.0701
H -1.1834 -1.8452 1.9125

Structure: CN(C)C/C=C/CS

21
C6H13NS
H 0.5010 2.1075 -0.7115
C -1.4185 1.6852 0.1596
H -0.0074 0.2269 -1.7453
C -1.5846 0.4454 -0.3106
H 2.3910 -1.7358 -0.0229
H -0.4658 -2.5506 0.5671
C 1.6113 -1.4492 -0.7264
C -0.4958 -0.3597 -0.9650
C -0.1409 2.4525 0.0947
S 0.7982 2.3438 1.6547
H -2.5508 -0.0275 -0.1882
H 1.2587 -2.3563 -1.2410
H 2.0441 -0.7791 -1.4678
H -0.9355 -1.2418 -1.4570
H -2.2468 2.1705 0.6614
H 0.7750 -1.9507 1.6870
H -0.3315 3.5143 -0.0500
N 0.5412 -0.7705 -0.0171
H -0.7769 -1.1141 1.5695
C -0.0146 -1.6451 1.0024
H 1.0486 1.0342 1.5064

Structure: CN(C)C/C=C\CS

26
C7H15NO2S
H -0.3611 2.5013 1.5349
H -2.2285 -0.2480 -0.3262
H 2.1091 0.7096 0.6851
H -1.5897 -3.0708 -0.5021
H -2.2250 -1.2721 1.1038
H -0.8387 2.8377 -0.9548
O 1.7686 3.3560 -0.0212
S 1.3734 2.2888 -0.8960
C 2.2113 0.8210 -0.3901
H -0.1024 -2.8465 -1.4437
C -1.1803 0.5811 1.3440
H 1.1924 -2.4234 0.5151
C -0.3468 1.9351 -0.5852
H 0.6955 -1.1636 1.6509
C -0.9501 -2.3267 -1.0006
H -0.2373 -2.6700 1.5383
H 3.2526 0.9712 -0.6653
H 1.7789 -0.0282 -0.9120
C -1.6035 -0.5928 0.5000
C 0.3335 -1.9252 0.9626
O 1.5307 2.4303 -2.3143
H -1.5244 -1.8589 -1.7989
C -0.6317 1.6989 0.8606
H -0.6091 1.0898 -1.2166
N -0.4699 -1.3098 -0.0802
H -1.3475 0.5152 2.4116

Structure: CN(C)C/C=C\CS(C)(=O)=O

18
C6H9BrO2
C 0.2969 1.2850 -0.7303
H -1.6548 0.9382 1.0996
H -1.2869 2.2883 -1.6478
H 1.9499 -3.4096 -0.9392
C 0.5641 -0.8665 0.4480
C 1.1382 -2.9740 -0.3688
O 1.4633 -1.5839 -0.2399
Br -1.8981 3.4041 1.3730
H 1.9961 0.7152 0.4340
H -2.9214 1.5883 0.0430
C 0.9154 0.6010 0.4619
H 1.0628 -3.4363 0.6112
C -0.9422 1.7830 -0.7549
H 0.5363 1.0233 1.3894
O -0.4228 -1.3387 0.9530
H 0.1926 -3.0895 -0.8917
C -1.8980 1.7093 0.3787
H 0.9087 1.3628 -1.6193

Structure: COC(=O)C/C=C\CBr